## Bond lengths and angles (calculated, isolated molecules, atoms numbered as in the SMILES, hydrogens last)

### CC(=O)c1cc(Cl)ccc1OC(=O)c1cc(C)ncc1C(F)F

bond,length (Å)
C1-C2,1.508
C2=O3,1.215
C2-C4,1.498
C4:C5,1.398
C5:C6,1.386
C6-Cl7,1.729
C6:C8,1.387
C8:C9,1.388
C9:C10,1.384
C10-O11,1.384
O11-C12,1.358
C12=O13,1.199
C12-C14,1.487
C14:C15,1.387
C15:C16,1.394
C16-C17,1.498
C16:N18,1.337
N18:C19,1.334
C19:C20,1.390
C20-C21,1.504
C21-F22,1.363
C21-F23,1.358
C10:C4,1.401
C20:C14,1.396

angle,value (degrees)
C1-C2-O3,120.3
C1-C2-C4,118.1
O3-C2-C4,121.6
C2-C4-C5,119.8
C2-C4-C10,122.7
C5-C4-C10,117.5
C4-C5-C6,120.9
C5-C6-Cl7,119.4
C5-C6-C8,120.9
Cl7-C6-C8,119.7
C6-C8-C9,118.9
C8-C9-C10,120.3
C9-C10-O11,116.5
C9-C10-C4,121.5

### CNN[C@H]1CCNC[C@H]1OC[C@@H](Oc1nncs1)[C@H](N)[Si](C)(C)C

bond,length (Å)
C1-N2,1.456
N2-N3,1.426
N3-C4,1.460
C4-C5,1.526
C5-C6,1.519
C6-N7,1.462
N7-C8,1.457
C8-C9,1.518
C9-O10,1.425
O10-C11,1.409
C11-C12,1.517
C12-O13,1.451
O13-C14,1.326
C14:N15,1.296
N15:N16,1.376
N16:C17,1.294
C17:S18,1.727
C12-C19,1.527
C19-N20,1.476
C19-Si21,1.903
Si21-C22,1.871
Si21-C23,1.871
Si21-C24,1.871
C9-C4,1.530
S18:C14,1.733

angle,value (degrees)
C1-N2-N3,112.3
N2-N3-C4,110.3
N3-C4-C5,110.5
N3-C4-C9,108.7
C5-C4-C9,109.7
C4-C5-C6,111.4
C5-C6-N7,108.9
C6-N7-C8,111.2
N7-C8-C9,108.3
C8-C9-O10,107.0
C8-C9-C4,111.5
O10-C9-C4,111.7
C9-O10-C11,113.2
O10-C11-C12,108.7

### CNN[C@H]1CCNC[C@H]1OC[C@@H](Oc1nncs1)[C@@H](N)[Si](C)(C)C

bond,length (Å)
C1-N2,1.457
N2-N3,1.430
N3-C4,1.458
C4-C5,1.520
C5-C6,1.527
C6-N7,1.462
N7-C8,1.456
C8-C9,1.528
C9-O10,1.431
O10-C11,1.414
C11-C12,1.528
C12-O13,1.457
O13-C14,1.322
C14:N15,1.301
N15:N16,1.377
N16:C17,1.294
C17:S18,1.726
C12-C19,1.527
C19-N20,1.479
C19-Si21,1.900
Si21-C22,1.870
Si21-C23,1.869
Si21-C24,1.871
C9-C4,1.526
S18:C14,1.732

angle,value (degrees)
C1-N2-N3,112.1
N2-N3-C4,110.3
N3-C4-C5,111.9
N3-C4-C9,111.0
C5-C4-C9,109.8
C4-C5-C6,109.8
C5-C6-N7,113.8
C6-N7-C8,111.4
N7-C8-C9,112.9
C8-C9-O10,107.1
C8-C9-C4,108.8
O10-C9-C4,111.4
C9-O10-C11,116.3
O10-C11-C12,110.0

### N#Cc1ccc([C@H]2C(=O)OC[C@@H]2CCO)cc1

bond,length (Å)
N1#C2,1.158
C2-C3,1.434
C3:C4,1.394
C4:C5,1.388
C5:C6,1.393
C6-C7,1.497
C7-C8,1.524
C8=O9,1.195
C8-O10,1.350
O10-C11,1.442
C11-C12,1.526
C12-C13,1.519
C13-C14,1.512
C14-O15,1.423
C6:C16,1.396
C16:C17,1.385
C17:C3,1.397
C12-C7,1.533

angle,value (degrees)
N1-C2-C3,179.7
C2-C3-C4,119.9
C2-C3-C17,119.9
C4-C3-C17,120.1
C3-C4-C5,119.5
C4-C5-C6,120.9
C5-C6-C7,120.3
C5-C6-C16,119.0
C7-C6-C16,120.7
C6-C7-C8,114.7
C6-C7-C12,115.4
C8-C7-C12,102.3
C7-C8-O9,128.0
C7-C8-O10,109.0

### O=P(O)(O)Oc1cccc(-c2ccncc2)c1

bond,length (Å)
O1=P2,1.456
P2-O3,1.573
P2-O4,1.576
P2-O5,1.579
O5-C6,1.394
C6:C7,1.385
C7:C8,1.389
C8:C9,1.389
C9:C10,1.396
C10-C11,1.478
C11:C12,1.394
C12:C13,1.388
C13:N14,1.335
N14:C15,1.336
C15:C16,1.389
C10:C17,1.396
C17:C6,1.385
C16:C11,1.395

angle,value (degrees)
O1-P2-O3,115.6
O1-P2-O4,115.3
O1-P2-O5,117.4
O3-P2-O4,103.8
O3-P2-O5,100.5
O4-P2-O5,102.0
P2-O5-C6,120.2
O5-C6-C7,117.6
O5-C6-C17,120.3
C7-C6-C17,122.1
C6-C7-C8,118.4
C7-C8-C9,120.5
C8-C9-C10,120.5
C9-C10-C11,120.9